## Bonds broken and formed (computed, gas phase, 298.15 K, bond dissociation enthalpies in kJ/mol, ±3 kJ/mol)

C=CC(OC(=O)COC(C)=O)c1ccc(C)cc1 + C -> COC(C)=O + C=CC(OC(C)=O)c1ccc(C)cc1: ΔH 8.4 kJ/mol
  broken: O-C in C=CC(OC(=O)COC(C)=O)c1ccc(C)cc1 347.8, C-H in C 438.0
  formed: O-C in COC(C)=O 364.8, C-H in C=CC(OC(C)=O)c1ccc(C)cc1 412.6